## Calculated bonds broken and formed (gas phase, 298.15 K, bond dissociation enthalpies in kcal/mol, from a machine-learned potential, ±0.5 kcal/mol)

O=C(O)c1cccc(NCO)c1 + [H][H] -> CO + Nc1cccc(C(=O)O)c1: ΔH -8.4 kcal/mol
  broken: C-N in O=C(O)c1cccc(NCO)c1 75.6, H-H in [H][H] 104.1
  formed: C-H in CO 96.0, N-H in Nc1cccc(C(=O)O)c1 92.1